Computed enthalpies of isomers (isolated molecules, 298.15 K):

**C5H8O2 (±1.4 kJ/mol)**

isomer	enthalpy above the lowest of these (kJ/mol)
C=C/C=C/COO	345.7
C=CC[C@@H]1O[C@H]1O	144.1
CC(=O)C[C@@H]1CO1	98.3
O=COCC1CC1	58.0
CCC(=O)CC=O	8.1
C/C=C/C(=O)OC	0.0

**C14H17NO (±1.1 kJ/mol)**

isomer	enthalpy above the lowest of these (kJ/mol)
COc1ccc([C@H]2CC[C@H](C#N)CC2)cc1	1.0
COc1ccc([C@H]2CC[C@@H](C#N)CC2)cc1	0.0

**C12H17N3O2Si (±3 kJ/mol)**

isomer	enthalpy above the lowest of these (kJ/mol)
C[Si](C)(C)[C@@](N)(C#N)Cc1ccc([N+](=O)[O-])cc1	77.8
Cc1cnc(C#CNNC(=O)O)c([Si](C)(C)C)c1	0.0